**Calculated geometry and vibrations of Nc1ccc([P@H]C[C@H]2CO2)cc1, C9H12NOP (isolated molecules, Å, at the energy minimum)**

24
C9H12NOP
N 0.352 2.171 3.119
C -0.093 1.644 1.909
C -1.257 0.874 1.852
C -1.668 0.312 0.652
C -0.925 0.473 -0.522
P -1.515 -0.350 -2.033
C -0.591 -1.958 -1.945
C 0.892 -1.830 -1.787
C 1.518 -1.789 -0.470
O 1.585 -2.974 -1.272
C 0.236 1.248 -0.453
C 0.647 1.828 0.738
H 0.940 2.982 3.033
H -0.368 2.305 3.808
H -1.845 0.726 2.749
H -2.586 -0.262 0.627
H -0.637 0.296 -2.935
H -1.000 -2.522 -1.104
H -0.831 -2.516 -2.853
H 1.411 -1.343 -2.607
H 0.889 -1.862 0.408
H 2.460 -1.273 -0.337
H 0.834 1.397 -1.343
H 1.550 2.424 0.766

Frequencies (harmonic, cm-1): 33, 52, 64, 112, 164, 200, 236, 292, 329, 369, 376, 392, 411, 421, 517, 601, 644, 648, 697, 724, 759, 814, 832, 833, 845, 861, 867, 929, 956, 976, 984, 1032, 1060, 1089, 1113, 1133, 1144, 1156, 1178, 1204, 1217, 1247, 1296, 1309, 1312, 1354, 1436, 1454, 1465, 1533, 1541, 1618, 1648, 1669, 2392, 3043, 3093, 3108, 3121, 3163, 3167, 3179, 3184, 3203, 3574, 3678
Zero-point energy: 121.6 kcal/mol
Entropy at 298.15 K (vibrations below 60 cm^-1 counted as 60): 453.6 J/(mol K)
Rotational constants (GHz): 1.341, 0.522, 0.435